**Isomers, calculated (gas phase, 298.15 K)**

C5H6F2O2 (±0.008 eV)

isomer	enthalpy above the lowest of these (eV)
O=C(O)[C@@H]1C[C@H]1C(F)F	0.000
O=C(O)[C@@H]1C[C@@H]1C(F)F	0.042

C9H9NO3 (±0.01 eV)

isomer	enthalpy above the lowest of these (eV)
O=C(O)C/C=C\C=N/c1ccco1	0.258
O=C(O)C/C=C/C=N/c1ccco1	0.000
O=C(O)C/C=C\C=N\c1ccco1	0.030
O=C(O)C/C=C/C=N\c1ccco1	0.172

C10H12N2O (±0.01 eV)

isomer	enthalpy above the lowest of these (eV)
Nc1ccc([C@@H]2N[C@H]2[C@@H]2CO2)cc1	0.104
Nc1ccc([C@@H]2N[C@@H]2[C@@H]2CO2)cc1	0.077
Nc1ccc([C@@H]2N[C@H]2[C@H]2CO2)cc1	0.000
Nc1ccc([C@@H]2N[C@@H]2[C@H]2CO2)cc1	0.073

C20H28N2O (±0.04 eV)

isomer	enthalpy above the lowest of these (eV)
CN(C)[C@@H]1CCC[C@H]1COCCCc1cc2ccccc2cn1	1.485
O=C(C[C@@H]1CC[C@H]2CCCC[C@@H]2C1)c1nccc2c1CCCN2	0.009
COc1cccc(/N=C/[C@@H]2C[C@]34CCCC[C@H]3CC[C@@H]4CN2)c1	1.471
O=C(Nc1cccc2c1CCCCC2)[C@@H]1CCC[C@@H]2CCN[C@@H]21	0.013
Cc1cccc(C(=O)N[C@@]23CCC[C@@]24CCCC[C@@H]4CNC3)c1	0.000